Tautomers (calculated, isolated molecules, 298.15 K, ±0.5 kcal/mol):

tautomer A: tautomer B; ΔH (A to B) (kcal/mol); ΔG (A to B) (kcal/mol); B at equilibrium (%)
CSc1cc(C(N)=O)[nH]n1: CSc1cc(C(N)=O)n[nH]1; 0.1; 0.3; 38
CSC1=CC(C(N)=O)N=N1: CSc1cc(C(N)=O)n[nH]1; -27.4; -27.8; >99
CSC1=CC(=C(N)O)N=N1: CSc1cc(C(N)=O)n[nH]1; -24.8; -25.3; >99
CSc1cc(C(=N)O)[nH]n1: CSc1cc(C(N)=O)n[nH]1; -12.4; -12.9; >99
CSc1cc(C)[nH]n1: CSc1cc(C)n[nH]1; 1.3; 1.6; 7
CSc1cc(C2CC2)n[nH]1: CSc1cc(C2CC2)[nH]n1; 0.2; 0.3; 38
CSc1cc(F)n[nH]1: CSc1cc(F)[nH]n1; 1.9; 1.8; 4